**Vibrations (calculated, isolated molecules, harmonic)**

**COC(=O)CNc1cccc(C(=O)OC)c1, C11H13NO4**

Vibrational wavenumbers, cm⁻¹: 31, 45, 53, 56, 108, 120, 144, 150, 162, 181, 203, 208, 240, 286, 321, 352, 377, 436, 454, 503, 555, 561, 602, 614, 678, 695, 729, 767, 818, 820, 895, 908, 915, 950, 990, 1010, 1030, 1038, 1044, 1106, 1138, 1182, 1186, 1186, 1186, 1220, 1224, 1245, 1262, 1293, 1301, 1331, 1367, 1400, 1471, 1481, 1490, 1496, 1498, 1501, 1509, 1509, 1515, 1552, 1637, 1661, 1774, 1800, 2986, 3065, 3067, 3069, 3146, 3153, 3174, 3178, 3186, 3197, 3214, 3230, 3593
Zero-point energy: 609.1 kJ/mol
Entropy at 298.15 K (vibrations below 60 cm^-1 counted as 60): 536.9 J/(mol K)
Rotational constants (GHz): 1.102, 0.209, 0.177

**COC(=O)CNc1cccc(C(C)C)c1, C12H17NO2**

Vibrational wavenumbers, cm⁻¹: 23, 36, 54, 68, 109, 137, 151, 176, 188, 220, 232, 239, 252, 272, 314, 325, 366, 448, 469, 484, 555, 586, 610, 619, 640, 711, 714, 763, 791, 875, 879, 880, 929, 932, 963, 973, 981, 1009, 1032, 1040, 1069, 1121, 1141, 1173, 1183, 1186, 1190, 1219, 1228, 1245, 1259, 1297, 1334, 1352, 1353, 1372, 1393, 1401, 1421, 1462, 1485, 1493, 1497, 1498, 1505, 1508, 1509, 1514, 1532, 1549, 1638, 1662, 1800, 2980, 3031, 3032, 3034, 3066, 3069, 3104, 3110, 3115, 3117, 3153, 3154, 3176, 3185, 3192, 3204, 3587
Zero-point energy: 717.4 kJ/mol
Entropy at 298.15 K (vibrations below 60 cm^-1 counted as 60): 527.1 J/(mol K)
Rotational constants (GHz): 1.686, 0.211, 0.197

**COC(=O)CNc1cccc(N)c1, C9H12N2O2**

Vibrational wavenumbers, cm⁻¹: 33, 56, 77, 114, 148, 178, 220, 227, 233, 260, 282, 330, 405, 454, 476, 531, 564, 599, 611, 618, 661, 697, 718, 769, 799, 844, 848, 926, 970, 973, 1008, 1033, 1039, 1096, 1138, 1174, 1186, 1187, 1219, 1238, 1256, 1260, 1317, 1355, 1371, 1394, 1470, 1487, 1498, 1506, 1509, 1542, 1556, 1642, 1660, 1673, 1800, 2982, 3064, 3069, 3152, 3160, 3177, 3185, 3193, 3210, 3565, 3589, 3668
Zero-point energy: 539.8 kJ/mol
Entropy at 298.15 K (vibrations below 60 cm^-1 counted as 60): 469.5 J/(mol K)
Rotational constants (GHz): 2.540, 0.306, 0.275

**COC(=O)CNc1cccc(NC(C)=O)c1, C11H14N2O3**

Vibrational wavenumbers, cm⁻¹: 21, 35, 44, 50, 54, 86, 119, 142, 151, 182, 217, 238, 256, 291, 326, 344, 386, 454, 483, 532, 540, 566, 600, 606, 613, 642, 676, 700, 721, 777, 798, 858, 890, 924, 970, 974, 993, 1011, 1029, 1037, 1046, 1057, 1114, 1170, 1185, 1186, 1219, 1228, 1247, 1260, 1272, 1305, 1326, 1361, 1402, 1405, 1476, 1479, 1491, 1496, 1498, 1500, 1508, 1509, 1550, 1577, 1648, 1664, 1757, 1798, 2991, 3054, 3068, 3069, 3129, 3152, 3166, 3173, 3182, 3186, 3202, 3260, 3590, 3640
Zero-point energy: 639.6 kJ/mol
Entropy at 298.15 K (vibrations below 60 cm^-1 counted as 60): 547.3 J/(mol K)
Rotational constants (GHz): 0.814, 0.247, 0.191

**COC(=O)CNc1cccc(OC)c1, C10H13NO3**

Vibrational wavenumbers, cm⁻¹: 36, 48, 67, 90, 121, 149, 175, 193, 216, 243, 258, 281, 297, 358, 430, 460, 488, 562, 571, 607, 611, 635, 698, 712, 768, 774, 847, 851, 918, 973, 979, 1009, 1031, 1039, 1093, 1110, 1174, 1183, 1186, 1188, 1212, 1220, 1242, 1248, 1262, 1297, 1333, 1376, 1398, 1470, 1482, 1495, 1498, 1504, 1505, 1509, 1515, 1522, 1555, 1640, 1667, 1801, 2981, 3023, 3066, 3069, 3091, 3153, 3156, 3179, 3186, 3196, 3208, 3230, 3591
Zero-point energy: 582.0 kJ/mol
Entropy at 298.15 K (vibrations below 60 cm^-1 counted as 60): 494.1 J/(mol K)
Rotational constants (GHz): 1.717, 0.267, 0.233

**COC(=O)CNc1cccc(SC)c1, C10H13NO2S**

Vibrational wavenumbers, cm⁻¹: 30, 43, 56, 70, 111, 148, 163, 174, 190, 224, 234, 259, 276, 328, 369, 424, 443, 479, 563, 589, 613, 617, 693, 698, 743, 759, 776, 850, 865, 898, 942, 974, 979, 989, 1007, 1032, 1039, 1111, 1127, 1181, 1186, 1194, 1220, 1243, 1258, 1279, 1345, 1356, 1362, 1382, 1449, 1477, 1484, 1494, 1498, 1505, 1508, 1518, 1543, 1630, 1646, 1800, 2984, 3044, 3066, 3070, 3133, 3148, 3154, 3182, 3186, 3192, 3197, 3209, 3584
Zero-point energy: 571.8 kJ/mol
Entropy at 298.15 K (vibrations below 60 cm^-1 counted as 60): 511.0 J/(mol K)
Rotational constants (GHz): 1.443, 0.231, 0.201